Bond lengths and angles (computed, gas phase, atoms numbered as in the SMILES, hydrogens last)

CC(=O)NCc1cccc([C@@H](CN)[C@@H](CF)n2cnnn2)c1

bond: length (Å)
C1-C2: 1.505
C2=O3: 1.220
C2-N4: 1.363
N4-C5: 1.449
C5-C6: 1.510
C6:C7: 1.391
C7:C8: 1.390
C8:C9: 1.389
C9:C10: 1.395
C10-C11: 1.511
C11-C12: 1.530
C12-N13: 1.461
C11-C14: 1.546
C14-C15: 1.522
C15-F16: 1.387
C14-N17: 1.455
N17:C18: 1.341
C18:N19: 1.314
N19:N20: 1.357
N20:N21: 1.291
C10:C22: 1.395
C22:C6: 1.393
N21:N17: 1.348

angle: value (degrees)
C1-C2-O3: 123.3
C1-C2-N4: 115.8
O3-C2-N4: 120.9
C2-N4-C5: 120.4
N4-C5-C6: 114.1
C5-C6-C7: 119.8
C5-C6-C22: 120.9
C7-C6-C22: 119.3
C6-C7-C8: 120.3
C7-C8-C9: 120.0
C8-C9-C10: 120.5
C9-C10-C11: 119.6
C9-C10-C22: 118.8
C11-C10-C22: 121.5

CC(=O)NCc1ccnnc1O

bond: length (Å)
C1-C2: 1.507
C2=O3: 1.219
C2-N4: 1.363
N4-C5: 1.449
C5-C6: 1.502
C6:C7: 1.372
C7:C8: 1.401
C8:N9: 1.323
N9:N10: 1.338
N10:C11: 1.316
C11-O12: 1.352
C11:C6: 1.403

angle: value (degrees)
C1-C2-O3: 122.4
C1-C2-N4: 115.9
O3-C2-N4: 121.7
C2-N4-C5: 119.5
N4-C5-C6: 111.7
C5-C6-C7: 124.4
C5-C6-C11: 120.8
C7-C6-C11: 114.8
C6-C7-C8: 118.1
C7-C8-N9: 123.7
C8-N9-N10: 118.7
N9-N10-C11: 119.5
N10-C11-O12: 116.8
N10-C11-C6: 125.2

CC(=O)NCc1cnc2c(c1)[C@@H]1CCCCC[C@H]1CC2

bond: length (Å)
C1-C2: 1.508
C2=O3: 1.220
C2-N4: 1.359
N4-C5: 1.454
C5-C6: 1.505
C6:C7: 1.390
C7:N8: 1.333
N8:C9: 1.338
C9:C10: 1.400
C10:C11: 1.391
C10-C12: 1.516
C12-C13: 1.539
C13-C14: 1.531
C14-C15: 1.530
C15-C16: 1.528
C16-C17: 1.526
C17-C18: 1.531
C18-C19: 1.525
C19-C20: 1.520
C11:C6: 1.391
C18-C12: 1.543
C20-C9: 1.500

angle: value (degrees)
C1-C2-O3: 122.0
C1-C2-N4: 115.6
O3-C2-N4: 122.4
C2-N4-C5: 121.5
N4-C5-C6: 113.2
C5-C6-C7: 121.2
C5-C6-C11: 121.4
C7-C6-C11: 117.4
C6-C7-N8: 123.9
C7-N8-C9: 118.0
N8-C9-C10: 123.1
N8-C9-C20: 117.2
C10-C9-C20: 119.7
C9-C10-C11: 117.5